Enthalpies of isomers, calculated (gas phase, 298.15 K, from a machine-learned potential, ±1.2 kJ/mol)

C10H14N2O

isomer,relative enthalpy (kJ/mol)
NC/C=C(/O)Cc1ccc(N)cc1,24
NC/C=C(\O)Cc1ccc(N)cc1,0

C14H19N3O5S2

isomer,relative enthalpy (kJ/mol)
O=C(O)c1nsc2c1N(/C=N\O)C[C@H](S(=O)(=O)C1CCCCC1)C2,6
O=C(O)c1nsc2c1N(/C=N/O)C[C@H](S(=O)(=O)C1CCCCC1)C2,0

C16H23NO

isomer,relative enthalpy (kJ/mol)
CC(C)[C@@H]1CC[C@@H](C(=O)Nc2ccccc2)CC1,0
CC(C)[C@@H]1CC[C@H](C(=O)Nc2ccccc2)CC1,6